Computed tautomeric equilibria (gas phase, 298.15 K, ±0.03 eV):

tautomer A                 tautomer B                 ΔH (A to B) (eV)  ΔG (A to B) (eV)
CC(=O)NCC(=O)C=CCc1ccccc1  C=C(O)NC=C(O)CC=Cc1ccccc1  1.519             1.562
CC(=O)NCC(=O)C=CCc1ccccc1  CC(O)=NC=C(O)C=CCc1ccccc1  0.650             0.682
CC(=O)NCC(=O)C=CCc1ccccc1  C=C(O)NCC(=O)C=CCc1ccccc1  1.104             1.138
CC(=O)NCC(=O)C=CCc1ccccc1  CC(O)=NCC(=O)CC=Cc1ccccc1  0.632             0.666
NC1CC(Cc2ccccc2)C(=O)O1    NC1CC(Cc2ccccc2)=C(O)O1    1.066             1.006
O=[N+]([O-])c1ccncc1O      O=C1C=NC=CC1[N+](=O)[O-]   1.279             1.221
COC(=O)CCC(Cl)c1ccc(F)cc1  COC(O)=CCC(Cl)c1ccc(F)cc1  1.109             1.103
CCc1cccc(C(=O)NCBr)c1      CCc1cccc(C(O)=NCBr)c1      0.510             0.518
CS(=O)(=O)C1CCN(S)C(=O)C1  CS(=O)(=O)C1C=C(O)N(S)CC1  0.712             0.739
Cc1cnnc(NCc2ccccc2)n1      C=C1C=NNC(=NCc2ccccc2)N1   0.633             0.652
Cc1cnnc(NCc2ccccc2)n1      Cc1cn[nH]c(=NCc2ccccc2)n1  0.467             0.464
Cc1cnnc(NCc2ccccc2)n1      Cc1cnnc(=NCc2ccccc2)[nH]1  0.907             0.907
Cc1cnnc(NCc2ccccc2)n1      C=C1C=NN=C(NCc2ccccc2)N1   0.744             0.776
CC(=O)NCOC(=O)OCF          CC(O)=NCOC(=O)OCF          0.511             0.536
CC(=O)NCOC(=O)OCF          C=C(O)NCOC(=O)OCF          0.982             1.002